Reaction thermochemistry (computed, gas phase, 298.15 K, from a machine-learned potential, ±0.03 eV)

reaction                                                         heat of reaction (eV)  ΔG (eV)
CC(C)(CO)c1ccccc1 + C (methane) → CC(C)CO + Cc1ccccc1 (toluene)  0.188                  0.021